# Reaction enthalpies from bond strengths, computed (gas phase, 298.15 K, bond dissociation enthalpies in kcal/mol, ±0.5 kcal/mol)

CSc1cc(S)n[nH]1 + S → Sc1cc(S)[nH]n1 + CS; broken C-S in CSc1cc(S)n[nH]1 92.1, S-H in S 90.9; formed C-S in Sc1cc(S)[nH]n1 94.2, S-H in CS 86.1; ΔH 183.0 - 180.3 = 2.7 kcal/mol

Cc1cc(Br)n[nH]1 + S → Cc1cc(S)n[nH]1 + Br; broken C-Br in Cc1cc(Br)n[nH]1 84.8, S-H in S 90.9; formed C-S in Cc1cc(S)n[nH]1 92.1, Br-H in Br 87.2; ΔH 175.7 - 179.3 = -3.6 kcal/mol